Conformers, calculated (isolated molecules, atoms numbered as in the SMILES, hydrogens last, from a machine-learned potential, ±0.1 kcal/mol):

**OCC/C=C/[C@@H]1CCO[C@H](C(F)F)O1**

conformer,shape,energy above the lowest (kcal/mol)
1,H15-O1-C2-C3 51°; O1-C2-C3-C4 -64°; C2-C3-C4-C5 108°; C4-C5-C6-C7 125°; O9-C10-C11-F12 63°; C5 on C6 equatorial; C11 on C10 equatorial,0.00
2,H15-O1-C2-C3 53°; O1-C2-C3-C4 -64°; C2-C3-C4-C5 105°; C4-C5-C6-C7 -120°; O9-C10-C11-F12 178°; C5 on C6 equatorial; C11 on C10 equatorial,0.06
3,H15-O1-C2-C3 50°; O1-C2-C3-C4 -64°; C2-C3-C4-C5 109°; C4-C5-C6-C7 -7°; O9-C10-C11-F12 178°; C5 on C6 equatorial; C11 on C10 equatorial,0.97
4,H15-O1-C2-C3 -53°; O1-C2-C3-C4 64°; C2-C3-C4-C5 -110°; C4-C5-C6-C7 113°; O9-C10-C11-F12 -71°; C5 on C6 equatorial; C11 on C10 equatorial,1.23
5,H15-O1-C2-C3 180°; O1-C2-C3-C4 -178°; C2-C3-C4-C5 -119°; C4-C5-C6-C7 118°; O9-C10-C11-F12 180°; C5 on C6 equatorial; C11 on C10 equatorial,1.38

**OCC/C=C\[C@@H]1CCO[C@@H](C(F)F)O1**

conformer,shape,energy above the lowest (kcal/mol)
1,H15-O1-C2-C3 -66°; O1-C2-C3-C4 79°; C2-C3-C4-C5 -84°; C4-C5-C6-C7 -144°; O9-C10-C11-F12 68°; C5 on C6 axial; C11 on C10 equatorial; hydrogen bond O1-H···O14 2.02 Å,0.00
2,H15-O1-C2-C3 -58°; O1-C2-C3-C4 -179°; C2-C3-C4-C5 144°; C4-C5-C6-C7 173°; O9-C10-C11-F12 -179°; C5 on C6 axial; C11 on C10 equatorial,0.47
3,H15-O1-C2-C3 -70°; O1-C2-C3-C4 -61°; C2-C3-C4-C5 -117°; C4-C5-C6-C7 -179°; O9-C10-C11-F12 71°; C5 on C6 axial; C11 on C10 equatorial,0.94
4,H15-O1-C2-C3 66°; O1-C2-C3-C4 62°; C2-C3-C4-C5 147°; C4-C5-C6-C7 171°; O9-C10-C11-F12 71°; C5 on C6 axial; C11 on C10 equatorial,1.18
5,H15-O1-C2-C3 180°; O1-C2-C3-C4 -63°; C2-C3-C4-C5 146°; C4-C5-C6-C7 175°; O9-C10-C11-F12 71°; C5 on C6 axial; C11 on C10 equatorial,1.45

**OCC/C=C\[C@@H]1CCO[C@H](C(F)F)O1**

conformer,shape,energy above the lowest (kcal/mol)
1,H15-O1-C2-C3 58°; O1-C2-C3-C4 -61°; C2-C3-C4-C5 103°; C4-C5-C6-C7 -110°; O9-C10-C11-F12 -72°; C5 on C6 equatorial; C11 on C10 equatorial,0.00
2,H15-O1-C2-C3 86°; O1-C2-C3-C4 -47°; C2-C3-C4-C5 -55°; C4-C5-C6-C7 -151°; O9-C10-C11-F12 64°; C5 on C6 equatorial; C11 on C10 equatorial,0.39
3,H15-O1-C2-C3 179°; O1-C2-C3-C4 -69°; C2-C3-C4-C5 95°; C4-C5-C6-C7 -113°; O9-C10-C11-F12 169°; C5 on C6 equatorial; C11 on C10 equatorial,0.69
4,H15-O1-C2-C3 -68°; O1-C2-C3-C4 -174°; C2-C3-C4-C5 -116°; C4-C5-C6-C7 -99°; O9-C10-C11-F12 178°; C5 on C6 equatorial; C11 on C10 equatorial,0.75
5,H15-O1-C2-C3 61°; O1-C2-C3-C4 172°; C2-C3-C4-C5 95°; C4-C5-C6-C7 -112°; O9-C10-C11-F12 178°; C5 on C6 equatorial; C11 on C10 equatorial,0.80